**Bonds broken and formed, computed (isolated molecules, 298.15 K, bond dissociation enthalpies in kcal/mol, ±0.6 kcal/mol)**

CC(=O)OCCc1cccc(Cl)c1 + S (hydrogen sulfide) → CC(=O)OCCc1cccc(S)c1 + Cl (hydrogen chloride): ΔH -2.9 kcal/mol
  broken: C-Cl in CC(=O)OCCc1cccc(Cl)c1 97.0, S-H in S (hydrogen sulfide) 90.9
  formed: C-S in CC(=O)OCCc1cccc(S)c1 87.8, Cl-H in Cl (hydrogen chloride) 103.0

CC(=O)Oc1cccc(CCC(C)(C)C)c1 + [H][H] (hydrogen) → CCc1cccc(OC(C)=O)c1 + CC(C)C (isobutane): ΔH -7.9 kcal/mol
  broken: C-C in CC(=O)Oc1cccc(CCC(C)(C)C)c1 86.6, H-H in [H][H] (hydrogen) 104.1
  formed: C-H in CCc1cccc(OC(C)=O)c1 101.8, C-H in CC(C)C (isobutane) 96.8